**Computed bond dissociation enthalpies of CC(C)C1CCCC(C(=O)O)NC1 (isolated molecules, 298.15 K, machine-learned potential, ±2 kJ/mol)**

bond,radicals formed,bond dissociation enthalpy (kJ/mol)
C-O,CC(C)C1CCCC([C]=O)NC1 + [OH],464
O-H,CC(C)C1CCCC(C([O])=O)NC1 + [H],457
C-H,[CH2]C(C)C1CCCC(C(=O)O)NC1 + [H],424
C-H,CC(C)C1[CH]CCC(C(=O)O)NC1 + [H],409
C-H,CC(C)C1C[CH]CC(C(=O)O)NC1 + [H],409
C-H,CC(C)C1CC[CH]C(C(=O)O)NC1 + [H],408
C-H,C[C](C)C1CCCC(C(=O)O)NC1 + [H],404
C-H,CC(C)[C]1CCCC(C(=O)O)NC1 + [H],395
N-H,CC(C)C1CCCC(C(=O)O)[N]C1 + [H],394
C-H,CC(C)C1[CH]NC(C(=O)O)CCC1 + [H],381
C-C,[CH3] + C[CH]C1CCCC(C(=O)O)NC1,365
C-C,CC(C)C1CCC[CH]NC1 + O=[C]O,356
C-C,C[CH]C + O=C(O)C1CCC[CH]CN1,347
C-H,CC(C)C1CCC[C](C(=O)O)NC1 + [H],316